Relaxed molecules: calculated positions (Å); atoms in the order of the SMILES, hydrogens last

23
C7H10N2O4
C 2.739 -0.534 1.083
C 2.473 0.856 0.575
O 3.341 1.673 0.367
N 1.133 1.126 0.334
C 0.743 2.312 -0.223
N -0.451 2.688 -0.493
O -1.381 1.682 -0.027
C -1.692 0.757 -0.956
O -1.211 0.684 -2.052
C -2.669 -0.232 -0.369
C -1.939 -1.470 0.096
C -0.784 -2.021 -0.606
O -0.617 -1.273 0.620
H 2.921 -1.181 0.225
H 3.633 -0.517 1.698
H 1.896 -0.935 1.640
H 0.440 0.413 0.533
H 1.535 3.004 -0.467
H -3.194 0.218 0.470
H -3.388 -0.507 -1.139
H -2.535 -2.151 0.692
H -0.420 -1.519 -1.492
H -0.567 -3.076 -0.510

Bonds of each atom but hydrogen, with their lengths:
C1: C2 1.504, H14 1.090, H15 1.085, H16 1.087
C2: C1 1.504, O3 1.210, N4 1.388
O3: C2 1.210
N4: C2 1.388, C5 1.367, H17 1.014
C5: N4 1.367, N6 1.281, H18 1.080
N6: C5 1.281, O7 1.447
O7: N6 1.447, C8 1.347
C8: O7 1.347, O9 1.199, C10 1.509
O9: C8 1.199
C10: C8 1.509, C11 1.511, H19 1.087, H20 1.089
C11: C10 1.511, C12 1.460, O13 1.436, H21 1.084
C12: C11 1.460, O13 1.446, H22 1.081, H23 1.081
O13: C11 1.436, C12 1.446

Double bonds: C2=O3, C5=N6, C8=O9

SMILES: CC(=O)N/C=N\OC(=O)C[C@H]1CO1

---

24
C8H13O2P
C -1.591 1.028 1.437
P -0.621 2.215 0.435
C -1.328 1.880 -1.223
C 1.003 1.252 0.302
C 1.926 2.199 -0.416
O 2.222 2.101 -1.582
C 0.896 -0.076 -0.355
C 0.748 -1.230 0.301
C 0.613 -2.524 -0.386
C -0.130 -3.632 0.221
O 1.296 -3.632 0.221
H -1.554 0.020 1.025
H -2.626 1.370 1.459
H -1.219 1.017 2.461
H -1.466 0.815 -1.409
H -0.678 2.298 -1.991
H -2.295 2.380 -1.288
H 1.332 1.168 1.341
H 2.286 3.049 0.190
H 0.933 -0.076 -1.437
H 0.736 -1.262 1.386
H 0.691 -2.498 -1.467
H -0.587 -3.487 1.192
H -0.590 -4.377 -0.415

Bonds of each atom but hydrogen, with their lengths:
C1: P2 1.831, H12 1.090, H13 1.090, H14 1.090
P2: C1 1.831, C3 1.833, C4 1.893
C3: P2 1.833, H15 1.090, H16 1.090, H17 1.091
C4: P2 1.893, C5 1.505, C7 1.485, H18 1.093
C5: C4 1.505, O6 1.207, H19 1.104
O6: C5 1.207
C7: C4 1.485, C8 1.336, H20 1.083
C8: C7 1.336, C9 1.471, H21 1.086
C9: C8 1.471, C10 1.466, O11 1.436, H22 1.084
C10: C9 1.466, O11 1.426, H23 1.083, H24 1.082
O11: C9 1.436, C10 1.426

Double bonds: C5=O6, C7=C8

SMILES: CP(C)[C@H](C=O)/C=C/[C@@H]1CO1

---

25
C8H13NO3
C 3.358 -2.153 0.468
O 1.928 -2.184 0.485
C 1.340 -1.170 -0.173
O 1.962 -0.311 -0.750
C -0.161 -1.231 -0.049
C -0.591 -0.583 1.277
C -0.457 0.915 1.001
C -0.826 1.084 -0.500
C -2.180 1.751 -0.616
N -2.150 3.076 -0.919
O -3.224 1.165 -0.391
C -0.848 -0.343 -1.085
H 3.721 -1.243 0.940
H 3.675 -3.027 1.025
H 3.726 -2.193 -0.554
H -0.468 -2.273 -0.105
H -0.003 -0.920 2.129
H -1.636 -0.836 1.454
H 0.571 1.238 1.153
H -1.096 1.511 1.651
H -0.067 1.686 -0.997
H -1.301 3.530 -1.193
H -3.021 3.565 -1.010
H -1.884 -0.663 -1.182
H -0.368 -0.390 -2.060

Bonds of each atom but hydrogen, with their lengths:
C1: O2 1.430, H13 1.087, H14 1.084, H15 1.087
O2: C1 1.430, C3 1.344
C3: O2 1.344, O4 1.207, C5 1.507
O4: C3 1.207
C5: C3 1.507, C6 1.537, C12 1.528, H16 1.088
C6: C5 1.537, C7 1.529, H17 1.089, H18 1.090
C7: C6 1.529, C8 1.555, H19 1.088, H20 1.089
C8: C7 1.555, C9 1.514, C12 1.542, H21 1.089
C9: C8 1.514, N10 1.360, O11 1.218
N10: C9 1.360, H22 1.001, H23 1.003
O11: C9 1.218
C12: C5 1.528, C8 1.542, H24 1.089, H25 1.088

Double bonds: C3=O4, C9=O11

SMILES: COC(=O)[C@H]1CC[C@H](C(N)=O)C1

---

9
C2H4BrNO
N 1.080 0.073 1.031
C 0.624 -0.142 -0.116
Br 1.667 -0.718 -1.618
C -0.831 0.033 -0.438
O -1.560 0.463 0.676
H 2.078 -0.082 1.121
H -1.213 -0.922 -0.806
H -0.911 0.756 -1.255
H -0.933 0.540 1.406

Bonds of each atom but hydrogen, with their lengths:
N1: C2 1.253, H6 1.014
C2: N1 1.253, Br3 1.917, C4 1.500
Br3: C2 1.917
C4: C2 1.500, O5 1.399, H7 1.092, H8 1.094
O5: C4 1.399, H9 0.965

Double bond: N1=C2

SMILES: N=C(Br)CO

---

20
C6H9BrO4
C -1.080 -1.264 -2.283
C -1.142 -1.455 -0.802
O -0.938 -2.481 -0.211
O -1.441 -0.289 -0.174
C -1.378 -0.345 1.252
C 0.070 -0.270 1.679
Br 0.152 -0.338 3.611
O 0.633 0.958 1.269
C 1.425 0.918 0.164
C 1.976 2.280 -0.121
O 1.635 -0.079 -0.471
H -1.875 -0.608 -2.623
H -0.124 -0.794 -2.515
H -1.135 -2.229 -2.774
H -1.827 -1.262 1.622
H -1.918 0.526 1.611
H 0.650 -1.105 1.302
H 2.553 2.250 -1.038
H 2.605 2.595 0.709
H 1.160 2.993 -0.208

Bonds of each atom but hydrogen, with their lengths:
C1: C2 1.495, H12 1.085, H13 1.090, H14 1.084
C2: C1 1.495, O3 1.201, O4 1.358
O3: C2 1.201
O4: C2 1.358, C5 1.428
C5: O4 1.428, C6 1.512, H15 1.086, H16 1.086
C6: C5 1.512, Br7 1.935, O8 1.412, H17 1.084
Br7: C6 1.935
O8: C6 1.412, C9 1.360
C9: O8 1.360, C10 1.497, O11 1.201
C10: C9 1.497, H18 1.084, H19 1.088, H20 1.087
O11: C9 1.201

Double bonds: C2=O3, C9=O11

SMILES: CC(=O)OC[C@H](Br)OC(C)=O

---

21
C7H13N
C 1.918 1.170 0.268
C 0.466 0.837 0.620
C -0.447 1.980 0.167
C 0.335 0.642 2.132
C 0.067 -0.398 -0.071
C -0.261 -1.411 -0.644
C -0.712 -2.610 -1.366
N -1.896 -2.421 -2.203
H 2.218 2.090 0.772
H 2.586 0.369 0.582
H 2.033 1.310 -0.806
H -0.162 2.903 0.675
H -1.487 1.762 0.406
H -0.365 2.136 -0.908
H -0.692 0.399 2.402
H 0.978 -0.167 2.475
H 0.622 1.558 2.649
H -0.925 -3.402 -0.650
H 0.096 -2.974 -2.000
H -2.658 -2.087 -1.627
H -1.715 -1.688 -2.875

Bonds of each atom but hydrogen, with their lengths:
C1: C2 1.531, H9 1.091, H10 1.089, H11 1.089
C2: C1 1.531, C3 1.531, C4 1.530, C5 1.470
C3: C2 1.531, H12 1.091, H13 1.089, H14 1.089
C4: C2 1.530, H15 1.089, H16 1.089, H17 1.090
C5: C2 1.470, C6 1.209
C6: C5 1.209, C7 1.470
C7: C6 1.470, N8 1.462, H18 1.089, H19 1.090
N8: C7 1.462, H20 1.012, H21 1.011

Triple bond: C5#C6

SMILES: CC(C)(C)C#CCN

---

24
C10H12FN
C -1.097 0.818 -3.287
N -1.015 1.306 -1.918
C 0.020 0.989 -1.245
C 1.159 0.148 -1.761
C 0.112 1.466 0.182
C 0.045 0.308 1.148
C 1.122 -0.020 1.968
C 1.057 -1.100 2.846
C -0.104 -1.845 2.882
F -0.180 -2.889 3.726
C -1.195 -1.554 2.082
C -1.109 -0.474 1.214
H -2.020 1.174 -3.736
H -1.099 -0.275 -3.323
H -0.259 1.170 -3.893
H 0.794 -0.804 -2.146
H 1.662 0.658 -2.584
H 1.885 -0.056 -0.978
H -0.709 2.160 0.355
H 1.053 2.000 0.326
H 2.023 0.578 1.930
H 1.885 -1.361 3.488
H -2.084 -2.164 2.147
H -1.950 -0.228 0.578

Bonds of each atom but hydrogen, with their lengths:
C1: N2 1.456, H13 1.086, H14 1.094, H15 1.092
N2: C1 1.456, C3 1.275
C3: N2 1.275, C4 1.507, C5 1.507
C4: C3 1.507, H16 1.090, H17 1.091, H18 1.087
C5: C3 1.507, C6 1.510, H19 1.089, H20 1.092
C6: C5 1.510, C7 1.393, C12 1.396
C7: C6 1.393, C8 1.393, H21 1.082
C8: C7 1.393, C9 1.380, H22 1.080
C9: C8 1.380, F10 1.345, C11 1.384
F10: C9 1.345
C11: C9 1.384, C12 1.388, H23 1.080
C12: C6 1.396, C11 1.388, H24 1.083

Double bond: N2=C3
Aromatic bonds: C6:C7, C6:C12, C7:C8, C8:C9, C9:C11, C11:C12

SMILES: C/N=C(\C)Cc1ccc(F)cc1

---

17
C4H8N2O3
C 2.708 0.101 -0.956
C 1.263 0.286 -1.292
O 0.759 0.150 -2.377
O 0.554 0.635 -0.188
N -0.861 0.758 -0.430
C -1.463 -0.520 -0.072
C -1.583 -0.717 1.430
N -1.551 0.419 2.158
O -1.745 -1.827 1.899
H 3.306 0.302 -1.838
H 2.858 -0.935 -0.657
H 3.001 0.743 -0.132
H -0.920 0.860 -1.442
H -0.932 -1.379 -0.484
H -2.475 -0.515 -0.482
H -1.596 0.352 3.157
H -1.326 1.289 1.709

Bonds of each atom but hydrogen, with their lengths:
C1: C2 1.495, H10 1.084, H11 1.089, H12 1.085
C2: C1 1.495, O3 1.204, O4 1.358
O3: C2 1.204
O4: C2 1.358, N5 1.441
N5: O4 1.441, C6 1.457, H13 1.019
C6: N5 1.457, C7 1.520, H14 1.091, H15 1.092
C7: C6 1.520, N8 1.350, O9 1.216
N8: C7 1.350, H16 1.002, H17 1.005
O9: C7 1.216

Double bonds: C2=O3, C7=O9

SMILES: CC(=O)ONCC(N)=O